Conformers (computed, gas phase, atoms numbered as in the SMILES, hydrogens last, ±0.1 kcal/mol):

**C=C/C=C\c1ccc(O)c([N+](=O)[O-])n1**

conformer	shape	relative energy (kcal/mol)
1	C1-C2-C3-C4 -180°; C3-C4-C5-C6 -180°; C7-C8-O9-H22 -180°; C8-C10-N11-O12 179°; hydrogen bond O9-H···O13 1.74 Å	0.00
2	C1-C2-C3-C4 175°; C3-C4-C5-C6 -36°; C7-C8-O9-H22 -179°; C8-C10-N11-O12 -177°; hydrogen bond O9-H···O13 1.73 Å	1.96
3	C1-C2-C3-C4 -44°; C3-C4-C5-C6 -36°; C7-C8-O9-H22 -180°; C8-C10-N11-O12 -178°; hydrogen bond O9-H···O13 1.73 Å	5.36
4	C1-C2-C3-C4 -53°; C3-C4-C5-C6 151°; C7-C8-O9-H22 179°; C8-C10-N11-O12 -178°; hydrogen bond O9-H···O13 1.73 Å	7.07

**CN(/C=C/O)C[Si](C)(C)C**

conformer	shape	relative energy (kcal/mol)
1	C1-N2-C3-C4 -134°; C3-C4-O5-H16 -4°; C1-N2-C6-Si7 -142°; N2-C6-Si7-C8 66°	0.00
2	C1-N2-C3-C4 5°; C3-C4-O5-H16 1°; C1-N2-C6-Si7 -85°; N2-C6-Si7-C8 -65°	0.18
3	C1-N2-C3-C4 139°; C3-C4-O5-H16 -144°; C1-N2-C6-Si7 136°; N2-C6-Si7-C8 56°	0.66
4	C1-N2-C3-C4 6°; C3-C4-O5-H16 -148°; C1-N2-C6-Si7 -87°; N2-C6-Si7-C8 56°	0.87

**CN(/C=C\O)C[Si](C)(C)C**

conformer	shape	relative energy (kcal/mol)
1	C1-N2-C3-C4 -106°; C3-C4-O5-H16 -2°; C1-N2-C6-Si7 177°; N2-C6-Si7-C8 -162°	0.00
2	C1-N2-C3-C4 -118°; C3-C4-O5-H16 0°; C1-N2-C6-Si7 67°; N2-C6-Si7-C8 156°	1.32
3	C1-N2-C3-C4 123°; C3-C4-O5-H16 -1°; C1-N2-C6-Si7 -81°; N2-C6-Si7-C8 -54°	1.42
4	C1-N2-C3-C4 -126°; C3-C4-O5-H16 3°; C1-N2-C6-Si7 -67°; N2-C6-Si7-C8 61°	3.73
5	C1-N2-C3-C4 -175°; C3-C4-O5-H16 180°; C1-N2-C6-Si7 -94°; N2-C6-Si7-C8 61°	6.08

**C[C@H]([C@H]1CCCc2ccccc2CC1)[C@@H]1CCC[C@H]2NCCC[C@H]12**

conformer	shape	relative energy (kcal/mol)
1	C1-C2-C3-C4 -51°; C1-C2-C15-C16 -20°; C2 on C15 axial; N20 on C19 equatorial; C23 on C24 equatorial; C18 on C19 equatorial; C15 on C24 equatorial	0.00
2	C1-C2-C3-C4 -43°; C1-C2-C15-C16 75°; C2 on C15 axial; N20 on C19 equatorial; C23 on C24 equatorial; C18 on C19 equatorial; C15 on C24 equatorial	1.94
3	C1-C2-C3-C4 163°; C1-C2-C15-C16 35°; C2 on C15 axial; N20 on C19 equatorial; C23 on C24 equatorial; C18 on C19 equatorial; C15 on C24 equatorial	2.19
4	C1-C2-C3-C4 59°; C1-C2-C15-C16 64°	3.72
5	C1-C2-C3-C4 163°; C1-C2-C15-C16 48°	5.01

**C[C@H]([C@H]1CCCc2ccccc2CC1)[C@@H]1CCC[C@H]2NCCC[C@@H]12**

conformer	shape	relative energy (kcal/mol)
1	C1-C2-C3-C4 -44°; C1-C2-C15-C16 67°	0.00
2	C1-C2-C3-C4 147°; C1-C2-C15-C16 -53°; C2 on C15 axial; N20 on C19 equatorial; C23 on C24 axial; C18 on C19 axial; C15 on C24 equatorial	2.27
3	C1-C2-C3-C4 -3°; C1-C2-C15-C16 -46°; C2 on C15 axial; N20 on C19 equatorial; C23 on C24 axial; C18 on C19 axial; C15 on C24 equatorial	2.35
4	C1-C2-C3-C4 56°; C1-C2-C15-C16 -145°	2.38
5	C1-C2-C3-C4 -28°; C1-C2-C15-C16 -153°	2.94

**C[C@H]([C@@H]1CCCc2ccccc2CC1)[C@H]1CCC[C@H]2NCCC[C@@H]12**

conformer	shape	relative energy (kcal/mol)
1	C1-C2-C3-C4 65°; C1-C2-C15-C16 180°; C2 on C15 equatorial; N20 on C19 equatorial; C23 on C24 axial; C18 on C19 axial; C15 on C24 equatorial	0.00
2	C1-C2-C3-C4 154°; C1-C2-C15-C16 159°; C2 on C15 equatorial; N20 on C19 equatorial; C23 on C24 axial; C18 on C19 axial; C15 on C24 equatorial	5.11
3	C1-C2-C3-C4 -84°; C1-C2-C15-C16 -178°; C2 on C15 equatorial; N20 on C19 equatorial; C23 on C24 axial; C18 on C19 axial; C15 on C24 equatorial	6.82
4	C1-C2-C3-C4 173°; C1-C2-C15-C16 -45°; C2 on C15 equatorial; N20 on C19 equatorial; C23 on C24 axial; C18 on C19 axial; C15 on C24 equatorial	8.44
5	C1-C2-C3-C4 140°; C1-C2-C15-C16 -176°	9.54